Calculated geometry of CC(=O)[C@@H]1CN[C@@H]2[C@H](N)CN[C@]23CCCCC[C@@]13Br, C14H24BrN3O (isolated molecules, Å, at the energy minimum):

43
CC(=O)[C@@H]1CN[C@@H]2[C@H](N)CN[C@]23CCCCC[C@@]13Br C14H24BrN3O
H 0.717 2.133 0.390
H 1.894 0.701 1.438
H -2.908 0.038 1.831
H -0.672 0.778 2.049
C -0.057 2.608 -1.442
H -1.393 1.574 0.457
H 2.845 -1.930 0.250
C 1.811 -0.831 -2.047
C 1.748 -0.357 1.205
H -0.035 3.626 -1.059
H -2.414 -1.917 3.556
H -1.487 0.842 -3.194
C 0.047 0.440 -0.551
C -1.372 -2.215 3.425
C 0.404 -0.212 -1.897
Br 0.062 -2.424 0.181
C -1.511 2.046 -1.519
C -0.780 -0.268 1.747
C 2.874 -0.839 0.289
C -1.399 0.964 -0.450
H 2.113 -0.669 -3.084
C -2.210 -0.497 1.181
H 1.753 -1.911 -1.916
C -0.546 -1.008 3.070
H -0.998 -2.630 4.356
H -2.926 1.521 -2.877
H -2.220 2.802 -1.183
N -1.929 1.690 -2.868
H -0.343 -0.964 -2.158
C 2.923 -0.302 -1.139
N 0.768 1.741 -0.545
N -2.411 -0.033 -0.206
H 2.925 0.786 -1.135
O 0.272 -0.568 3.850
H -2.288 -0.815 -0.837
H -1.339 -2.962 2.635
H 3.809 -0.578 0.792
H -2.464 -1.552 1.228
H 3.872 -0.628 -1.569
H 0.332 0.574 -2.645
C 0.324 -0.492 0.682
H 0.377 2.625 -2.440
H 1.832 -0.887 2.151

Rotational constants (GHz): 0.436, 0.301, 0.252